# Conformers, calculated (isolated molecules, atoms numbered as in the SMILES, hydrogens last, ±0.004 eV)

## O=C(N[C@@H]1C[C@@H]2CCO[C@@H]2C1)c1c[nH]nn1

{"conformer": "1", "shape": "O1-C2-N3-C4 -4°; C2-N3-C4-C5 -79°; O1-C2-C12-C13 -4°; hydrogen bond N3-H···O9 2.28 Å", "energy_above_the_lowest_ev": 0.000}
{"conformer": "2", "shape": "O1-C2-N3-C4 -2°; C2-N3-C4-C5 -81°; O1-C2-C12-C13 0°", "energy_above_the_lowest_ev": 0.039}
{"conformer": "3", "shape": "O1-C2-N3-C4 2°; C2-N3-C4-C5 -156°; O1-C2-C12-C13 0°", "energy_above_the_lowest_ev": 0.073}
{"conformer": "4", "shape": "O1-C2-N3-C4 -2°; C2-N3-C4-C5 60°; O1-C2-C12-C13 1°", "energy_above_the_lowest_ev": 0.076}

## O=C(N[C@@H]1C[C@@H]2CCO[C@H]2C1)c1c[nH]nn1

{"conformer": "1", "shape": "O1-C2-N3-C4 0°; C2-N3-C4-C5 65°; O1-C2-C12-C13 -1°", "energy_above_the_lowest_ev": 0.000}
{"conformer": "2", "shape": "O1-C2-N3-C4 2°; C2-N3-C4-C5 -159°; O1-C2-C12-C13 1°", "energy_above_the_lowest_ev": 0.002}
{"conformer": "3", "shape": "O1-C2-N3-C4 -174°; C2-N3-C4-C5 -167°; O1-C2-C12-C13 0°", "energy_above_the_lowest_ev": 0.224}
{"conformer": "4", "shape": "O1-C2-N3-C4 172°; C2-N3-C4-C5 -76°; O1-C2-C12-C13 1°", "energy_above_the_lowest_ev": 0.240}

## O=C(N[C@@H]1C[C@H]2CCO[C@H]2C1)c1c[nH]nn1

{"conformer": "1", "shape": "O1-C2-N3-C4 -1°; C2-N3-C4-C5 -81°; O1-C2-C12-C13 -1°", "energy_above_the_lowest_ev": 0.000}
{"conformer": "2", "shape": "O1-C2-N3-C4 0°; C2-N3-C4-C5 61°; O1-C2-C12-C13 1°", "energy_above_the_lowest_ev": 0.032}
{"conformer": "3", "shape": "O1-C2-N3-C4 -2°; C2-N3-C4-C5 -81°; O1-C2-C12-C13 0°", "energy_above_the_lowest_ev": 0.041}
{"conformer": "4", "shape": "O1-C2-N3-C4 2°; C2-N3-C4-C5 -153°; O1-C2-C12-C13 -1°", "energy_above_the_lowest_ev": 0.064}
{"conformer": "5", "shape": "O1-C2-N3-C4 -1°; C2-N3-C4-C5 -171°; O1-C2-C12-C13 0°", "energy_above_the_lowest_ev": 0.086}

## O=C(N[C@H]1C[C@H]2CCOC[C@H]2C1)c1cccnn1

{"conformer": "1", "shape": "O1-C2-N3-C4 0°; C2-N3-C4-C5 77°; O1-C2-C13-C14 1°; C5 on C6 equatorial; C12 on C11 axial", "energy_above_the_lowest_ev": 0.000}
{"conformer": "2", "shape": "O1-C2-N3-C4 -2°; C2-N3-C4-C5 157°; O1-C2-C13-C14 -1°; C5 on C6 equatorial; C12 on C11 axial", "energy_above_the_lowest_ev": 0.023}
{"conformer": "3", "shape": "O1-C2-N3-C4 -1°; C2-N3-C4-C5 156°; O1-C2-C13-C14 -1°", "energy_above_the_lowest_ev": 0.146}
{"conformer": "4", "shape": "O1-C2-N3-C4 -1°; C2-N3-C4-C5 165°; O1-C2-C13-C14 0°", "energy_above_the_lowest_ev": 0.147}
{"conformer": "5", "shape": "O1-C2-N3-C4 0°; C2-N3-C4-C5 -62°; O1-C2-C13-C14 -2°", "energy_above_the_lowest_ev": 0.180}

## O=C(N[C@@H]1C[C@@H]2CCSCC[C@]2([N+](=O)[O-])O1)n1ccnn1

{"conformer": "1", "shape": "O1-C2-N3-C4 -8°; C2-N3-C4-C5 56°; C11-C12-N13-O14 0°; O1-C2-N17-C18 0°", "energy_above_the_lowest_ev": 0.000}
{"conformer": "2", "shape": "O1-C2-N3-C4 10°; C2-N3-C4-C5 -149°; C11-C12-N13-O14 89°; O1-C2-N17-C18 0°", "energy_above_the_lowest_ev": 0.011}
{"conformer": "3", "shape": "O1-C2-N3-C4 8°; C2-N3-C4-C5 -153°; C11-C12-N13-O14 47°; O1-C2-N17-C18 1°", "energy_above_the_lowest_ev": 0.023}
{"conformer": "4", "shape": "O1-C2-N3-C4 8°; C2-N3-C4-C5 -73°; C11-C12-N13-O14 57°; O1-C2-N17-C18 2°", "energy_above_the_lowest_ev": 0.033}
{"conformer": "5", "shape": "O1-C2-N3-C4 -10°; C2-N3-C4-C5 58°; C11-C12-N13-O14 -9°; O1-C2-N17-C18 0°", "energy_above_the_lowest_ev": 0.042}

## O=C(N[C@@H]1C[C@@H]2CNCC[C@@H]2CN1)N[C@]12COCC[C@@]13CCN[C@H]32

{"conformer": "1", "shape": "O1-C2-N3-C4 -10°; C2-N3-C4-C5 -74°; O1-C2-N14-C15 -17°; C2-N14-C15-C16 -104°", "energy_above_the_lowest_ev": 0.000}
{"conformer": "2", "shape": "O1-C2-N3-C4 13°; C2-N3-C4-C5 -172°; O1-C2-N14-C15 10°; C2-N14-C15-C16 -82°", "energy_above_the_lowest_ev": 0.281}